# Bond strengths, calculated (isolated molecules, 298.15 K, ±2 kJ/mol)

## C=CC(SC#N)C(N)=O

{"bond": "C-C", "radicals_formed": "vinyl radical, [CH]=C + N#CS[CH]C(N)=O", "bond_dissociation_enthalpy_kj_per_mol": 382}
{"bond": "C-S", "radicals_formed": "C=C[CH]C(N)=O + N#C[S]", "bond_dissociation_enthalpy_kj_per_mol": 218}
{"bond": "C-S", "radicals_formed": "C=CC([S])C(N)=O + [C]#N", "bond_dissociation_enthalpy_kj_per_mol": 425}
{"bond": "C-C", "radicals_formed": "C=C[CH]SC#N + N[C]=O", "bond_dissociation_enthalpy_kj_per_mol": 294}
{"bond": "C-N", "radicals_formed": "C=CC([C]=O)SC#N + amino radical, [NH2]", "bond_dissociation_enthalpy_kj_per_mol": 423}
{"bond": "C-H", "radicals_formed": "[CH]=CC(SC#N)C(N)=O + hydrogen atom, [H]", "bond_dissociation_enthalpy_kj_per_mol": 470}
{"bond": "C-H", "radicals_formed": "C=[C]C(SC#N)C(N)=O + hydrogen atom, [H]", "bond_dissociation_enthalpy_kj_per_mol": 461}
{"bond": "C-H", "radicals_formed": "C=C[C](SC#N)C(N)=O + hydrogen atom, [H]", "bond_dissociation_enthalpy_kj_per_mol": 344}
{"bond": "N-H", "radicals_formed": "C=CC(SC#N)C([NH])=O + hydrogen atom, [H]", "bond_dissociation_enthalpy_kj_per_mol": 479}

## C=CC(SC#N)C1CC1

{"bond": "C-C", "radicals_formed": "vinyl radical, [CH]=C + N#CS[CH]C1CC1", "bond_dissociation_enthalpy_kj_per_mol": 404}
{"bond": "C-S", "radicals_formed": "C=C[CH]C1CC1 + N#C[S]", "bond_dissociation_enthalpy_kj_per_mol": 235}
{"bond": "C-S", "radicals_formed": "C=CC([S])C1CC1 + [C]#N", "bond_dissociation_enthalpy_kj_per_mol": 432}
{"bond": "C-C", "radicals_formed": "C=C[CH]SC#N + [CH]1CC1", "bond_dissociation_enthalpy_kj_per_mol": 354}
{"bond": "C-H", "radicals_formed": "[CH]=CC(SC#N)C1CC1 + hydrogen atom, [H]", "bond_dissociation_enthalpy_kj_per_mol": 468}
{"bond": "C-H", "radicals_formed": "C=[C]C(SC#N)C1CC1 + hydrogen atom, [H]", "bond_dissociation_enthalpy_kj_per_mol": 454}
{"bond": "C-H", "radicals_formed": "C=C[C](SC#N)C1CC1 + hydrogen atom, [H]", "bond_dissociation_enthalpy_kj_per_mol": 347}
{"bond": "C-H", "radicals_formed": "C=CC(SC#N)[C]1CC1 + hydrogen atom, [H]", "bond_dissociation_enthalpy_kj_per_mol": 445}
{"bond": "C-H", "radicals_formed": "C=CC(SC#N)C1[CH]C1 + hydrogen atom, [H]", "bond_dissociation_enthalpy_kj_per_mol": 458}

## C=CC(SC#N)C1CO1

{"bond": "C-C", "radicals_formed": "vinyl radical, [CH]=C + N#CS[CH]C1CO1", "bond_dissociation_enthalpy_kj_per_mol": 397}
{"bond": "C-S", "radicals_formed": "C=C[CH]C1CO1 + N#C[S]", "bond_dissociation_enthalpy_kj_per_mol": 230}
{"bond": "C-S", "radicals_formed": "C=CC([S])C1CO1 + [C]#N", "bond_dissociation_enthalpy_kj_per_mol": 428}
{"bond": "C-C", "radicals_formed": "C=C[CH]SC#N + [CH]1CO1", "bond_dissociation_enthalpy_kj_per_mol": 335}
{"bond": "C-H", "radicals_formed": "[CH]=CC(SC#N)C1CO1 + hydrogen atom, [H]", "bond_dissociation_enthalpy_kj_per_mol": 468}
{"bond": "C-H", "radicals_formed": "C=[C]C(SC#N)C1CO1 + hydrogen atom, [H]", "bond_dissociation_enthalpy_kj_per_mol": 454}
{"bond": "C-H", "radicals_formed": "C=C[C](SC#N)C1CO1 + hydrogen atom, [H]", "bond_dissociation_enthalpy_kj_per_mol": 346}
{"bond": "C-H", "radicals_formed": "C=CC(SC#N)[C]1CO1 + hydrogen atom, [H]", "bond_dissociation_enthalpy_kj_per_mol": 430}
{"bond": "C-H", "radicals_formed": "C=CC(SC#N)C1[CH]O1 + hydrogen atom, [H]", "bond_dissociation_enthalpy_kj_per_mol": 438}

## C=CC(SC#N)N(C)C

{"bond": "C-C", "radicals_formed": "vinyl radical, [CH]=C + CN(C)[CH]SC#N", "bond_dissociation_enthalpy_kj_per_mol": 383}
{"bond": "C-S", "radicals_formed": "C=C[CH]N(C)C + N#C[S]", "bond_dissociation_enthalpy_kj_per_mol": 221}
{"bond": "C-S", "radicals_formed": "C=CC([S])N(C)C + [C]#N", "bond_dissociation_enthalpy_kj_per_mol": 433}
{"bond": "C-N", "radicals_formed": "C=C[CH]SC#N + C[N]C", "bond_dissociation_enthalpy_kj_per_mol": 279}
{"bond": "C-N", "radicals_formed": "C=CC([N]C)SC#N + methyl radical, [CH3]", "bond_dissociation_enthalpy_kj_per_mol": 341}
{"bond": "C-H", "radicals_formed": "[CH]=CC(SC#N)N(C)C + hydrogen atom, [H]", "bond_dissociation_enthalpy_kj_per_mol": 469}
{"bond": "C-H", "radicals_formed": "C=[C]C(SC#N)N(C)C + hydrogen atom, [H]", "bond_dissociation_enthalpy_kj_per_mol": 450}
{"bond": "C-H", "radicals_formed": "C=C[C](SC#N)N(C)C + hydrogen atom, [H]", "bond_dissociation_enthalpy_kj_per_mol": 341}
{"bond": "C-H", "radicals_formed": "[CH2]N(C)C(C=C)SC#N + hydrogen atom, [H]", "bond_dissociation_enthalpy_kj_per_mol": 394}

## C=CC(SC#N)P(C)C

{"bond": "C-C", "radicals_formed": "vinyl radical, [CH]=C + CP(C)[CH]SC#N", "bond_dissociation_enthalpy_kj_per_mol": 391}
{"bond": "C-S", "radicals_formed": "C=C[CH]P(C)C + N#C[S]", "bond_dissociation_enthalpy_kj_per_mol": 232}
{"bond": "C-S", "radicals_formed": "C=CC([S])P(C)C + [C]#N", "bond_dissociation_enthalpy_kj_per_mol": 421}
{"bond": "C-P", "radicals_formed": "C=C[CH]SC#N + C[P]C", "bond_dissociation_enthalpy_kj_per_mol": 243}
{"bond": "C-P", "radicals_formed": "C=CC([P]C)SC#N + methyl radical, [CH3]", "bond_dissociation_enthalpy_kj_per_mol": 315}
{"bond": "C-H", "radicals_formed": "[CH]=CC(SC#N)P(C)C + hydrogen atom, [H]", "bond_dissociation_enthalpy_kj_per_mol": 468}
{"bond": "C-H", "radicals_formed": "C=[C]C(SC#N)P(C)C + hydrogen atom, [H]", "bond_dissociation_enthalpy_kj_per_mol": 452}
{"bond": "C-H", "radicals_formed": "C=C[C](SC#N)P(C)C + hydrogen atom, [H]", "bond_dissociation_enthalpy_kj_per_mol": 349}
{"bond": "C-H", "radicals_formed": "[CH2]P(C)C(C=C)SC#N + hydrogen atom, [H]", "bond_dissociation_enthalpy_kj_per_mol": 410}

## C=CC(SC#N)S(C)=O

{"bond": "C-C", "radicals_formed": "vinyl radical, [CH]=C + CS(=O)[CH]SC#N", "bond_dissociation_enthalpy_kj_per_mol": 401}
{"bond": "C-S", "radicals_formed": "C=C[CH]S(C)=O + N#C[S]", "bond_dissociation_enthalpy_kj_per_mol": 225}
{"bond": "C-S", "radicals_formed": "C=CC([S])S(C)=O + [C]#N", "bond_dissociation_enthalpy_kj_per_mol": 416}
{"bond": "C-S", "radicals_formed": "C=C[CH]SC#N + C[S]=O", "bond_dissociation_enthalpy_kj_per_mol": 150}
{"bond": "C-S", "radicals_formed": "C=CC(SC#N)[S]=O + methyl radical, [CH3]", "bond_dissociation_enthalpy_kj_per_mol": 232}
{"bond": "C-H", "radicals_formed": "[CH]=CC(SC#N)S(C)=O + hydrogen atom, [H]", "bond_dissociation_enthalpy_kj_per_mol": 469}
{"bond": "C-H", "radicals_formed": "C=[C]C(SC#N)S(C)=O + hydrogen atom, [H]", "bond_dissociation_enthalpy_kj_per_mol": 457}
{"bond": "C-H", "radicals_formed": "C=C[C](SC#N)S(C)=O + hydrogen atom, [H]", "bond_dissociation_enthalpy_kj_per_mol": 348}
{"bond": "C-H", "radicals_formed": "[CH2]S(=O)C(C=C)SC#N + hydrogen atom, [H]", "bond_dissociation_enthalpy_kj_per_mol": 424}